Proton affinities of CSc1cccc(C=CCCl)c1 (calculated, gas phase, 298.15 K, machine-learned potential, ±0.5 kcal/mol)

ion formed: atom | proton affinity (kcal/mol)
C[SH+]c1cccc(C=CCCl)c1: S | 201.4